## Geometry, computed (gas phase, Å, at the energy minimum)

### C=CC(=C)F, C4H5F

10
C=CC(=C)F
C -0.427 0.543 0.299
F 0.333 -1.681 0.210
C 0.422 -0.452 -0.332
H -1.842 1.059 1.767
C -1.230 0.283 1.334
H -0.372 1.535 -0.128
H 1.318 0.731 -1.793
H 1.839 -1.058 -1.760
H -1.286 -0.707 1.761
C 1.246 -0.253 -1.359

Rotational constants (GHz): 10.071, 4.298, 3.012

### CO[C@H]1[C@H](Br)[C@]1(N)Cl, C4H7BrClNO

15
CO[C@H]1[C@H](Br)[C@]1(N)Cl
H 0.235 0.350 2.640
N 0.438 0.474 1.658
H -1.213 -0.194 -1.248
H 0.713 1.434 1.503
Cl -2.150 1.075 1.051
H 2.287 0.411 -2.027
C -0.816 -1.360 0.580
H 1.341 1.425 -0.916
C -0.664 0.115 0.861
C 1.292 0.612 -1.644
C -0.437 -0.443 -0.531
Br -2.484 -2.262 0.597
H 0.637 0.910 -2.466
O 0.835 -0.585 -1.039
H -0.015 -1.963 0.979

Rotational constants (GHz): 1.561, 0.767, 0.599